Geometry of N#Cc1ccc2cc(O)oc2c1, C9H5NO2, computed (isolated molecules, Å, at the energy minimum):

Rotational constants (GHz): 3.017, 0.548, 0.463

17
N#Cc1ccc2cc(O)oc2c1 C9H5NO2
C -0.572 1.192 -0.712
H 1.966 -2.292 0.947
H -2.792 -0.153 1.496
H 3.782 -0.264 -1.630
H -0.923 -1.726 1.895
H -0.475 1.993 -1.428
C 1.632 -1.433 0.396
O 1.675 0.303 -1.068
C -1.865 -0.045 0.952
C 2.347 -0.747 -0.524
O 3.585 -0.937 -0.973
C 0.443 0.299 -0.461
C -2.853 1.887 -0.186
N -3.747 2.604 -0.358
C -1.747 1.000 0.021
C -0.819 -0.926 1.177
C 0.364 -0.756 0.456